**Computed conformers (gas phase, atoms numbered as in the SMILES, hydrogens last, ±0.004 eV)**

O=C(N[C@H]1CCCCCN1)N[C@@H]1OCS[C@H]1C(F)(F)F:

conformer: shape, relative energy (eV)
- 1: O1-C2-N3-C4 -161°; C2-N3-C4-C5 165°; O1-C2-N11-C12 -15°; C2-N11-C12-O13 -83°; S15-C16-C17-F18 180°; hydrogen bond N11-H···N10 2.02 Å, 0.000
- 2: O1-C2-N3-C4 149°; C2-N3-C4-C5 -55°; O1-C2-N11-C12 -4°; C2-N11-C12-O13 -100°; S15-C16-C17-F18 -62°; hydrogen bond N11-H···N10 2.00 Å, 0.113
- 3: O1-C2-N3-C4 -5°; C2-N3-C4-C5 171°; O1-C2-N11-C12 153°; C2-N11-C12-O13 74°; S15-C16-C17-F18 59°; hydrogen bond N3-H···O13 2.17 Å, 0.145
- 4: O1-C2-N3-C4 -11°; C2-N3-C4-C5 77°; O1-C2-N11-C12 -16°; C2-N11-C12-O13 -167°; S15-C16-C17-F18 -178°, 0.189
- 5: O1-C2-N3-C4 161°; C2-N3-C4-C5 -58°; O1-C2-N11-C12 8°; C2-N11-C12-O13 -172°; S15-C16-C17-F18 57°; hydrogen bond N11-H···N10 2.06 Å, 0.273

O=C(N[C@H]1CCCCCN1)N[C@@H]1OCS[C@@H]1C(F)(F)F:

- 1: O1-C2-N3-C4 -9°; C2-N3-C4-C5 167°; O1-C2-N11-C12 -2°; C2-N11-C12-O13 -91°; S15-C16-C17-F18 -174°, 0.000
- 2: O1-C2-N3-C4 -10°; C2-N3-C4-C5 164°; O1-C2-N11-C12 10°; C2-N11-C12-O13 -164°; S15-C16-C17-F18 -70°, 0.006
- 3: O1-C2-N3-C4 2°; C2-N3-C4-C5 168°; O1-C2-N11-C12 10°; C2-N11-C12-O13 -168°; S15-C16-C17-F18 51°, 0.023
- 4: O1-C2-N3-C4 -13°; C2-N3-C4-C5 78°; O1-C2-N11-C12 11°; C2-N11-C12-O13 -159°; S15-C16-C17-F18 50°, 0.071
- 5: O1-C2-N3-C4 11°; C2-N3-C4-C5 -74°; O1-C2-N11-C12 2°; C2-N11-C12-O13 -103°; S15-C16-C17-F18 -53°, 0.105